# Proton affinities (calculated, isolated molecules, 298.15 K, ±0.5 kcal/mol)

## C1CC2CSCOC2C1

ion formed         atom  proton affinity (kcal/mol)
C1CC2C[SH+]COC2C1  S     203.3
C1CC2CSC[OH+]C2C1  O     198.0

## CN(CC#N)[N+](=O)[O-]

ion formed                atom  proton affinity (kcal/mol)
CN(CC#[NH+])[N+](=O)[O-]  N     183.1
C[NH+](CC#N)[N+](=O)[O-]  N     181.6